Enthalpies of homolysis (computed, isolated molecules, 298.15 K, some bonds left out, ±0.5 kcal/mol):

COC(C)(O)Br

bond: radicals formed; enthalpy of homolysis (kcal/mol)
C-O: CO[C](C)Br + [OH] (hydroxyl radical); 98.6
C-H: [CH2]OC(C)(O)Br + [H] (hydrogen atom); 98.5
C-O: C[O] (methoxy radical) + C[C](O)Br; 89.9
C-C: CO[C](O)Br + [CH3] (methyl radical); 87.9
C-Br: CO[C](C)O + [Br] (bromine atom); 70.3

COC(C)(O)C#N

C-C: CO[C](C)O + [C]#N; 112.0
O-H: COC(C)([O])C#N + [H] (hydrogen atom); 109.2
C-H: [CH2]C(O)(C#N)OC + [H] (hydrogen atom); 104.1
C-H: [CH2]OC(C)(O)C#N + [H] (hydrogen atom); 98.2
C-O: [CH3] (methyl radical) + CC([O])(O)C#N; 87.9
C-O: CO[C](C)C#N + [OH] (hydroxyl radical); 86.5
C-C: CO[C](O)C#N + [CH3] (methyl radical); 82.2
C-O: C[O] (methoxy radical) + C[C](O)C#N; 78.3

COC(C)(O)C(C)(C)C

O-H: COC(C)([O])C(C)(C)C + [H] (hydrogen atom); 105.6
C-H: [CH2]C(O)(OC)C(C)(C)C + [H] (hydrogen atom); 102.2
C-H: [CH2]C(C)(C)C(C)(O)OC + [H] (hydrogen atom); 101.5
C-O: CO[C](C)C(C)(C)C + [OH] (hydroxyl radical); 99.4
C-H: [CH2]OC(C)(O)C(C)(C)C + [H] (hydrogen atom); 96.0
C-O: C[O] (methoxy radical) + C[C](O)C(C)(C)C; 88.8
C-C: CO[C](O)C(C)(C)C + [CH3] (methyl radical); 86.6
C-C: COC(C)(O)[C](C)C + [CH3] (methyl radical); 85.5
C-C: CO[C](C)O + C[C](C)C (tert-butyl radical); 82.6
C-O: [CH3] (methyl radical) + CC(C)(C)C(C)([O])O; 81.9

COC(C)(O)C(C)=O

C-H: [CH2]C(O)(OC)C(C)=O + [H] (hydrogen atom); 102.8
C-H: [CH2]OC(C)(O)C(C)=O + [H] (hydrogen atom); 96.7
C-H: [CH2]C(=O)C(C)(O)OC + [H] (hydrogen atom); 96.0
C-O: CO[C](C)C(C)=O + [OH] (hydroxyl radical); 88.7
C-C: COC(C)(O)[C]=O + [CH3] (methyl radical); 88.3
C-C: CO[C](C)O + C[C]=O (acetyl radical); 81.0
C-O: C[O] (methoxy radical) + C[C](O)C(C)=O; 72.5
C-C: CO[C](O)C(C)=O + [CH3] (methyl radical); 71.9

COC(C)(O)C(N)=O

N-H: COC(C)(O)C([NH])=O + [H] (hydrogen atom); 115.9
O-H: COC(C)([O])C(N)=O + [H] (hydrogen atom); 108.7
C-H: [CH2]C(O)(OC)C(N)=O + [H] (hydrogen atom); 103.8
C-N: COC(C)(O)[C]=O + [NH2] (amino radical); 103.8
C-H: [CH2]OC(C)(O)C(N)=O + [H] (hydrogen atom); 97.4
C-O: CO[C](C)C(N)=O + [OH] (hydroxyl radical); 93.1
C-C: CO[C](C)O + N[C]=O; 86.1
C-O: [CH3] (methyl radical) + CC([O])(O)C(N)=O; 83.7
C-C: CO[C](O)C(N)=O + [CH3] (methyl radical); 79.6
C-O: C[O] (methoxy radical) + C[C](O)C(N)=O; 79.0

COC(C)(O)C1CC1

C-H: COC(C)(O)C1[CH]C1 + [H] (hydrogen atom); 109.0
C-H: COC(C)(O)[C]1CC1 + [H] (hydrogen atom); 108.5
O-H: COC(C)([O])C1CC1 + [H] (hydrogen atom); 107.4
C-H: [CH2]C(O)(OC)C1CC1 + [H] (hydrogen atom); 103.1
C-O: CO[C](C)C1CC1 + [OH] (hydroxyl radical); 99.5
C-C: CO[C](C)O + [CH]1CC1; 97.2
C-H: [CH2]OC(C)(O)C1CC1 + [H] (hydrogen atom); 96.3
C-O: C[O] (methoxy radical) + C[C](O)C1CC1; 89.1
C-C: CO[C](O)C1CC1 + [CH3] (methyl radical); 88.7
C-O: [CH3] (methyl radical) + CC([O])(O)C1CC1; 83.7

COC(C)(O)C1CO1

O-H: COC(C)([O])C1CO1 + [H] (hydrogen atom); 108.8
C-H: COC(C)(O)[C]1CO1 + [H] (hydrogen atom); 105.6
C-H: COC(C)(O)C1[CH]O1 + [H] (hydrogen atom); 104.9
C-H: [CH2]C(O)(OC)C1CO1 + [H] (hydrogen atom); 103.0
C-O: CO[C](C)C1CO1 + [OH] (hydroxyl radical); 100.6
C-H: [CH2]OC(C)(O)C1CO1 + [H] (hydrogen atom); 96.3
C-C: CO[C](C)O + [CH]1CO1; 94.9
C-C: CO[C](O)C1CO1 + [CH3] (methyl radical); 88.2
C-O: C[O] (methoxy radical) + C[C](O)C1CO1; 86.8
C-O: [CH3] (methyl radical) + CC([O])(O)C1CO1; 84.7

COC(C)(O)CB(O)O

B-O: COC(C)(O)C[B]O + [OH] (hydroxyl radical); 150.9
O-H: COC(C)(O)CB([O])O + [H] (hydrogen atom); 115.2
C-B: [CH2]C(C)(O)OC + O[B]O; 108.6
O-H: COC(C)([O])CB(O)O + [H] (hydrogen atom); 106.3
C-H: [CH2]C(O)(CB(O)O)OC + [H] (hydrogen atom); 103.2
C-O: CO[C](C)CB(O)O + [OH] (hydroxyl radical); 100.9
C-H: [CH2]OC(C)(O)CB(O)O + [H] (hydrogen atom); 97.0
C-H: COC(C)(O)[CH]B(O)O + [H] (hydrogen atom); 96.9
C-C: CO[C](O)CB(O)O + [CH3] (methyl radical); 91.0
C-O: C[O] (methoxy radical) + C[C](O)CB(O)O; 90.5
C-C: CO[C](C)O + [CH2]B(O)O; 87.0
C-O: [CH3] (methyl radical) + CC([O])(O)CB(O)O; 84.1